## Deprotonation enthalpies, calculated (isolated molecules, 298.15 K, ±0.5 kcal/mol)

### CN(CBr)C(=O)CS

ion formed	atom	deprotonation enthalpy (kcal/mol)
CN(CBr)C(=O)C[S-]	S	337.2

### NCC[SiH2]N

ion formed	atom	deprotonation enthalpy (kcal/mol)
[NH-][SiH2]CCN	N	372.9

### C#CCNC(=O)C(N)S

ion formed	atom	deprotonation enthalpy (kcal/mol)
C#CCNC(=O)C(N)[S-]	S	337.9
C#CC[N-]C(=O)C(N)S	N	345.5
C#CCNC(=O)[C-](N)S	C	363.3
[C-]#CCNC(=O)C(N)S	C	368.7